Calculated bonds broken and formed (isolated molecules, 298.15 K, bond dissociation enthalpies in kcal/mol, ±0.5 kcal/mol):

COCC(C)=CC(C)C + Cl -> CCl + COCC=CC(C)C; broken C-C in COCC(C)=CC(C)C 100.1, Cl-H in Cl 103.0; formed C-Cl in CCl 83.6, C-H in COCC=CC(C)C 109.5; ΔH 203.1 - 193.1 = 10.0 kcal/mol

OCCl + CCl -> C + OC(Cl)Cl; broken H-C in OCCl 95.5, C-Cl in CCl 83.6; formed H-C in C 104.7, C-Cl in OC(Cl)Cl 79.2; ΔH 179.1 - 183.9 = -4.8 kcal/mol

N#CN1CC(N)CC1=O + S -> NS + N#CN1CCCC1=O; broken N-C in N#CN1CC(N)CC1=O 85.3, S-H in S 90.9; formed N-S in NS 66.6, C-H in N#CN1CCCC1=O 98.5; ΔH 176.2 - 165.1 = 11.1 kcal/mol